# Geometry, calculated (gas phase, Å, at the energy minimum)

17
C7H6ClN3
Cl -1.940 3.291 -1.305
C -1.853 0.675 -0.647
H -2.930 0.701 -0.720
C -1.187 -0.496 -0.318
H -1.754 -1.397 -0.124
N 0.727 -2.118 1.607
C 0.205 -0.525 -0.228
N 1.074 -1.209 2.367
C 0.921 0.644 -0.467
H 2.001 0.635 -0.398
H 0.514 -2.648 -0.358
H 1.979 -1.713 -0.051
C -1.115 1.828 -0.888
N 1.354 -0.439 3.152
H 0.822 2.733 -0.993
C 0.913 -1.788 0.173
C 0.268 1.826 -0.802
SMILES: [N-]=[N+]=NCc1ccc(Cl)cc1